Relaxed molecules: computed positions (Å); atoms in no particular order

atom,x (Å),y (Å),z (Å)
H1,-0.729,-4.837,-2.143
H2,0.619,3.678,-0.106
H3,-1.148,-1.336,0.329
H4,0.151,4.640,2.648
N5,0.008,0.707,1.018
C6,-0.437,-1.811,-1.569
H7,1.763,1.763,0.982
H8,1.457,2.120,3.445
C9,0.225,3.289,0.829
C10,-0.502,-3.796,-2.353
H11,-0.180,-3.701,-3.388
O12,1.135,0.364,-0.938
H13,-2.256,-2.398,-2.781
H14,-2.160,-3.063,-1.137
H15,1.773,4.214,2.072
N16,-0.692,-0.922,-0.468
H17,-0.079,-1.210,-2.401
H18,-0.865,3.298,0.799
H19,1.509,-2.970,-1.663
C20,0.737,1.913,1.310
H21,0.373,-3.447,-0.380
C22,-1.579,-2.743,-2.003
C23,0.745,3.869,2.164
C24,0.459,-3.058,-1.395
C25,0.222,0.074,-0.189
C26,0.684,2.441,2.752
H27,-0.296,2.250,3.192
H28,-0.935,0.674,1.370

Bonds of each atom but hydrogen, with their lengths:
N5: C20 1.439, C25 1.380, H28 1.007
C6: N16 1.438, H17 1.087, C22 1.537, C24 1.545
C9: H2 1.087, H18 1.090, C20 1.545, C23 1.546
C10: H1 1.086, H11 1.088, C22 1.546, C24 1.545
O12: C25 1.216
N16: H3 1.007, C6 1.438, C25 1.380
C20: N5 1.439, H7 1.088, C9 1.545, C26 1.537
C22: C6 1.537, C10 1.546, H13 1.087, H14 1.091
C23: H4 1.087, C9 1.546, H15 1.088, C26 1.546
C24: C6 1.545, C10 1.545, H19 1.087, H21 1.090
C25: N5 1.380, O12 1.216, N16 1.380
C26: H8 1.087, C20 1.537, C23 1.546, H27 1.091

Double bond: O12=C25

SMILES: O=C(NC1CCC1)NC1CCC1

Atoms in the order of the SMILES: O12, C25, N5, C20, C9, C23, C26, N16, C6, C24, C10, C22

atom,x (Å),y (Å),z (Å)
C1,0.373,-0.518,1.889
O2,-1.547,-0.614,-1.277
H3,-0.659,-1.709,0.455
H4,0.639,2.111,-1.224
O5,0.340,-0.147,-2.814
H6,-1.011,2.164,-1.901
S7,-0.291,-0.002,-1.554
F8,-0.502,0.491,1.850
C9,-0.365,1.706,-1.157
O10,0.775,-0.527,-0.478
C11,0.347,-1.329,0.614
F12,0.051,-1.303,2.919
H13,1.055,-2.147,0.713
H14,-0.778,1.822,-0.161
F15,1.574,0.005,2.127

Bonds of each atom but hydrogen, with their lengths:
C1: F8 1.336, C11 1.511, F12 1.334, F15 1.331
O2: S7 1.424
O5: S7 1.417
S7: O2 1.424, O5 1.417, C9 1.755, O10 1.603
F8: C1 1.336
C9: H4 1.085, H6 1.087, S7 1.755, H14 1.084
O10: S7 1.603, C11 1.421
C11: C1 1.511, H3 1.087, O10 1.421, H13 1.086
F12: C1 1.334
F15: C1 1.331

Double bonds: O2=S7, O5=S7

SMILES: CS(=O)(=O)OCC(F)(F)F

Atoms in the order of the SMILES: C9, S7, O2, O5, O10, C11, C1, F12, F8, F15

atom,x (Å),y (Å),z (Å)
H1,-0.489,-2.640,-1.183
C2,-0.511,-0.924,0.762
C3,-0.377,0.572,0.852
F4,-0.448,3.235,0.124
O5,-0.567,1.082,-0.447
N6,0.443,-2.454,-0.869
H7,-1.448,-1.161,0.261
F8,1.314,2.259,-0.602
H9,-0.543,-1.323,1.775
F10,-0.335,2.620,-1.938
H11,0.587,0.881,1.249
H12,1.218,-2.838,-1.379
O13,1.827,-1.161,0.365
F14,-1.361,1.067,1.663
C15,0.702,-1.508,0.066
C16,-0.012,2.289,-0.703

Bonds of each atom but hydrogen, with their lengths:
C2: C3 1.505, H7 1.089, H9 1.089, C15 1.516
C3: C2 1.505, O5 1.408, H11 1.087, F14 1.368
F4: C16 1.330
O5: C3 1.408, C16 1.353
N6: H1 1.001, H12 1.004, C15 1.355
F8: C16 1.330
F10: C16 1.319
O13: C15 1.215
F14: C3 1.368
C15: C2 1.516, N6 1.355, O13 1.215
C16: F4 1.330, O5 1.353, F8 1.330, F10 1.319

Double bond: O13=C15

SMILES: NC(=O)C[C@H](F)OC(F)(F)F

Atoms in the order of the SMILES: N6, C15, O13, C2, C3, F14, O5, C16, F8, F10, F4

atom,x (Å),y (Å),z (Å)
C1,-0.327,-0.663,0.588
H2,0.910,-4.432,0.026
O3,1.500,0.858,-2.206
H4,-1.333,-0.541,0.992
C5,-1.168,2.723,-0.576
O6,2.226,-0.346,-0.460
O7,-0.216,-2.385,-1.089
C8,-0.092,0.344,-0.528
H9,0.376,-0.513,1.403
H10,0.146,-4.888,1.575
H11,-0.848,-4.624,0.113
H12,-1.809,2.649,-1.437
C13,-0.066,3.474,1.206
O14,-0.086,-2.950,1.079
C15,-0.367,1.742,-0.095
C16,1.336,0.224,-1.032
C17,-0.972,3.858,0.277
H18,-1.439,4.823,0.203
O19,0.317,2.184,0.999
H20,2.428,0.752,-2.448
H21,-0.745,0.128,-1.373
C22,-0.198,-2.073,0.076
C23,0.038,-4.314,0.662
H24,0.391,3.968,2.042

Bonds of each atom but hydrogen, with their lengths:
C1: H4 1.091, C8 1.521, H9 1.087, C22 1.506
O3: C16 1.344, H20 0.965
C5: H12 1.076, C15 1.355, C17 1.433
O6: C16 1.202
O7: C22 1.206
C8: C1 1.521, C15 1.489, C16 1.519, H21 1.090
C13: C17 1.353, O19 1.361, H24 1.073
O14: C22 1.337, C23 1.432
C15: C5 1.355, C8 1.489, O19 1.364
C16: O3 1.344, O6 1.202, C8 1.519
C17: C5 1.433, C13 1.353, H18 1.075
O19: C13 1.361, C15 1.364
C22: C1 1.506, O7 1.206, O14 1.337
C23: H2 1.086, H10 1.084, H11 1.087, O14 1.432

Double bonds: O6=C16, O7=C22
Aromatic bonds: C5:C15, C5:C17, C13:C17, C13:O19, C15:O19

SMILES: COC(=O)C[C@H](C(=O)O)c1ccco1

Atoms in the order of the SMILES: C23, O14, C22, O7, C1, C8, C16, O6, O3, C15, C5, C17, C13, O19

atom,x (Å),y (Å),z (Å)
C1,-0.705,0.914,2.958
C2,0.977,-2.671,-1.129
H3,0.117,-3.328,-1.026
O4,1.544,-0.983,1.172
C5,1.571,-2.467,-2.539
H6,2.759,-0.786,-1.788
H7,-2.013,-0.841,0.540
H8,-2.365,3.330,1.441
Si9,-0.953,1.317,1.158
H10,-3.225,0.376,0.929
C11,-2.271,0.213,0.427
H12,1.454,1.578,0.800
C13,1.768,-0.975,-2.201
C14,-1.425,3.109,0.932
H15,-0.269,-0.881,-1.413
H16,-1.553,3.354,-0.123
H17,2.454,-3.042,-2.806
H18,-2.419,0.412,-0.636
C19,0.686,1.034,0.248
H20,-0.661,3.772,1.341
H21,-0.341,-0.108,3.074
H22,1.552,-0.237,-2.971
H23,1.735,-2.950,-0.400
H24,0.815,-2.596,-3.313
C25,0.726,-1.155,-1.058
C26,1.036,-0.422,0.219
H27,-1.637,1.016,3.513
H28,0.611,1.439,-0.763
H29,0.033,1.580,3.409

Bonds of each atom but hydrogen, with their lengths:
C1: Si9 1.861, H21 1.091, H27 1.090, H29 1.092
C2: H3 1.087, C5 1.544, H23 1.088, C25 1.538
O4: C26 1.217
C5: C2 1.544, C13 1.542, H17 1.087, H24 1.090
Si9: C1 1.861, C11 1.868, C14 1.867, C19 1.896
C11: H7 1.091, Si9 1.868, H10 1.090, H18 1.092
C13: C5 1.542, H6 1.090, H22 1.088, C25 1.557
C14: H8 1.092, Si9 1.867, H16 1.091, H20 1.091
C19: Si9 1.896, H12 1.091, C26 1.498, H28 1.092
C25: C2 1.538, C13 1.557, H15 1.091, C26 1.505
C26: O4 1.217, C19 1.498, C25 1.505

Double bond: O4=C26

SMILES: C[Si](C)(C)CC(=O)C1CCC1

Atoms in the order of the SMILES: C11, Si9, C14, C1, C19, C26, O4, C25, C13, C5, C2

atom,x (Å),y (Å),z (Å)
O1,2.035,0.212,-1.360
C2,2.327,-0.282,-0.308
N3,-0.645,-0.601,1.573
C4,0.115,-0.258,0.547
N5,-1.880,-0.240,1.187
O6,1.445,-0.541,0.694
C7,-1.909,0.339,-0.034
H8,3.711,-1.803,0.206
H9,-3.902,0.021,-0.747
C10,-3.163,0.817,-0.664
H11,-2.639,-0.342,1.834
C12,-0.612,0.344,-0.500
H13,3.943,-0.298,1.082
H14,-0.248,0.717,-1.436
H15,4.416,-0.406,-0.637
C16,3.698,-0.719,0.110
H17,-2.948,1.218,-1.651
F18,-3.740,1.825,0.103

Bonds of each atom but hydrogen, with their lengths:
O1: C2 1.198
C2: O1 1.198, O6 1.360, C16 1.498
N3: C4 1.322, N5 1.343
C4: N3 1.322, O6 1.368, C12 1.410
N5: N3 1.343, C7 1.352, H11 1.003
O6: C2 1.360, C4 1.368
C7: N5 1.352, C10 1.483, C12 1.378
C10: C7 1.483, H9 1.089, H17 1.087, F18 1.392
C12: C4 1.410, C7 1.378, H14 1.071
C16: C2 1.498, H8 1.088, H13 1.087, H15 1.082
F18: C10 1.392

Double bond: O1=C2
Aromatic bonds: N3:C4, N3:N5, C4:C12, N5:C7, C7:C12

SMILES: CC(=O)Oc1cc(CF)[nH]n1

Atoms in the order of the SMILES: C16, C2, O1, O6, C4, C12, C7, C10, F18, N5, N3

atom,x (Å),y (Å),z (Å)
H1,0.493,0.527,-1.874
H2,0.025,-2.714,1.046
H3,0.772,-1.320,1.870
H4,-1.516,-0.768,1.011
O5,0.187,1.270,1.204
H6,0.763,2.684,-0.176
H7,-0.982,-1.160,-0.630
C8,0.402,-1.702,0.921
Br9,-1.781,1.537,-1.755
C10,-0.110,0.610,0.233
F11,1.474,-1.754,0.038
O12,0.830,2.358,-1.088
C13,0.101,1.221,-1.138
C14,-0.657,-0.790,0.340

Bonds of each atom but hydrogen, with their lengths:
O5: C10 1.211
C8: H2 1.087, H3 1.088, F11 1.390, C14 1.514
Br9: C13 2.006
C10: O5 1.211, C13 1.516, C14 1.507
F11: C8 1.390
O12: H6 0.971, C13 1.352
C13: H1 1.085, Br9 2.006, C10 1.516, O12 1.352
C14: H4 1.090, H7 1.088, C8 1.514, C10 1.507

Double bond: O5=C10

SMILES: O=C(CCF)[C@H](O)Br

Atoms in the order of the SMILES: O5, C10, C14, C8, F11, C13, O12, Br9

atom,x (Å),y (Å),z (Å)
H1,-0.186,-2.522,4.444
O2,-0.833,0.684,0.363
C3,0.596,-0.133,2.157
H4,-2.314,-2.471,3.172
H5,1.426,2.047,-2.609
N6,0.591,-1.605,-2.693
H7,-0.858,0.944,-3.500
H8,1.391,0.553,1.904
H9,-1.309,-0.037,-2.099
C10,-0.512,0.561,-2.539
C11,-0.200,1.743,-1.627
H12,-2.567,-0.927,1.244
H13,1.080,0.545,-0.334
O14,0.762,2.615,-2.185
H15,1.660,-1.011,3.790
C16,0.274,1.285,-0.251
H17,1.399,-2.182,-2.839
H18,-0.261,-2.021,-2.368
C19,-1.497,-1.823,2.890
C20,0.734,-1.007,3.233
C21,-1.647,-0.965,1.810
C22,0.725,-0.268,-2.800
H23,-1.108,2.325,-1.470
C24,-0.597,-0.126,1.443
H25,1.053,3.014,-0.140
C26,-0.302,-1.854,3.604
O27,1.793,0.256,-3.098
O28,0.707,2.381,0.501

Bonds of each atom but hydrogen, with their lengths:
O2: C16 1.401, C24 1.370
C3: H8 1.080, C20 1.393, C24 1.390
N6: H17 1.004, H18 1.002, C22 1.348
C10: H7 1.091, H9 1.089, C11 1.525, C22 1.512
C11: C10 1.525, O14 1.413, C16 1.526, H23 1.090
O14: H5 0.971, C11 1.413
C16: O2 1.401, C11 1.526, H13 1.097, O28 1.398
C19: H4 1.080, C21 1.387, C26 1.392
C20: C3 1.393, H15 1.081, C26 1.389
C21: H12 1.081, C19 1.387, C24 1.393
C22: N6 1.348, C10 1.512, O27 1.226
C24: O2 1.370, C3 1.390, C21 1.393
C26: H1 1.079, C19 1.392, C20 1.389
O27: C22 1.226
O28: C16 1.398, H25 0.965

Double bond: C22=O27
Aromatic bonds: C3:C20, C3:C24, C19:C21, C19:C26, C20:C26, C21:C24

SMILES: NC(=O)C[C@H](O)[C@@H](O)Oc1ccccc1

Atoms in the order of the SMILES: N6, C22, O27, C10, C11, O14, C16, O28, O2, C24, C3, C20, C26, C19, C21